# Computed deprotonation enthalpies of CCc1cc(Cc2ccccc2)n[nH]1 (isolated molecules, 298.15 K, machine-learned potential, ±2 kJ/mol)

| ion formed | atom | deprotonation enthalpy (kJ/mol) |
| --- | --- | --- |
| CCc1cc(Cc2ccccc2)n[n-]1 | N | 1467.0 |